Dissociation curves (computed, isolated molecules, molecules kept rigid in the shapes that they have in contact, zero with the same shapes far apart, ±0.1 kcal/mol)

CO/C=C(/C)O and O, O···H:

distance (Å),energy (kcal/mol)
1.46,-2.3
1.66,-7.9
1.86,-9.2
2.06,-8.5
2.26,-7.2
2.56,-5.1
2.86,-3.4
3.36,-1.6
3.86,-0.7
4.86,-0.2
5.86,0.0
7.86,0.0

NC(N)=[NH2+] and c1cnc[nH]1, H···N:

distance (Å),energy (kcal/mol)
1.60,-22.7
1.80,-27.3
2.00,-28.4
2.20,-27.7
2.40,-26.0
2.70,-22.8
3.00,-19.5
3.50,-14.8
4.00,-11.3
5.00,-7.1
6.00,-4.8
8.00,-2.7

N/N=C/CF and c1ccoc1, C···C:

distance (Å),energy (kcal/mol)
2.86,-2.0
3.06,-4.2
3.26,-4.7
3.46,-4.4
3.66,-3.9
3.96,-3.0
4.26,-2.2
4.76,-1.3
5.26,-0.8
6.26,-0.3
7.26,-0.2
9.26,-0.1

C=COCO and Cc1ccccc1, C···C:

distance (Å),energy (kcal/mol)
3.05,-1.8
3.25,-3.5
3.45,-3.9
3.65,-3.7
3.85,-3.3
4.15,-2.5
4.45,-1.9
4.95,-1.2
5.45,-0.7
6.45,-0.3
7.45,-0.2
9.45,0.0